Reaction energies, calculated (gas phase, 298.15 K, ±0.6 kcal/mol):

reaction	type	heat of reaction (kcal/mol)	ΔG (kcal/mol)
C=CCOC=CC#CC + ClCl → C=CC(Cl)OC=CC#CC + Cl	chlorination of a saturated carbon	-30.9	-30.4
CCCNC(=O)CF + ClCl → CCC(Cl)NC(=O)CF + Cl	chlorination of a saturated carbon	-31.2	-30.3